Effects of one substituent, computed (gas phase, 298.15 K, from a machine-learned potential, ±0.5 kcal/mol)

Bond dissociation enthalpy

substituent,molecule,product,bond dissociation enthalpy (kcal/mol)
amino,CC(=O)CC(C)CN,CC(=O)C[CH]CN + [CH3],90.2
dimethylamino,CC(=O)CC(C)CN(C)C,CC(=O)C[CH]CN(C)C + [CH3],89.4
fluoro,CC(=O)CC(C)CF,CC(=O)C[CH]CF + [CH3],90.2
chloro,CC(=O)CC(C)CCl,CC(=O)C[CH]CCl + [CH3],88.9
formyl,CC(=O)CC(C)CC=O,CC(=O)C[CH]CC=O + [CH3],88.2

Deprotonation enthalpy

substituent,molecule,product,deprotonation enthalpy (kcal/mol)
acetyl,COC(=O)N1CC(C(C)=O)CC1=O,COC(=O)N1C[C-](C(C)=O)CC1=O,353.5
carbamoyl,COC(=O)N1CC(C(N)=O)CC1=O,COC(=O)N1C[C-](C(N)=O)CC1=O,360.7
formyl,COC(=O)N1CC(C=O)CC1=O,COC(=O)N1C[C-](C=O)CC1=O,349.8
carboxy,COC(=O)N1CC(C(=O)O)CC1=O,COC(=O)N1C[C-](C(=O)O)CC1=O,354.3
cyano,COC(=O)N1CC(C#N)CC1=O,COC(=O)N1C[C-](C#N)CC1=O,358.9

Proton affinity

substituent,molecule,product,proton affinity (kcal/mol)
H,COC(=S)CB(O)O,COC(=[SH+])CB(O)O,205.3
cyclobutyl,OB(O)CC(=S)OCC1CCC1,OB(O)CC(=[SH+])OCC1CCC1,208.4
4-cyanophenyl,N#Cc1ccc(COC(=S)CB(O)O)cc1,N#Cc1ccc(COC(=[SH+])CB(O)O)cc1,203.5
chloro,OB(O)CC(=S)OCCl,OB(O)CC(=[SH+])OCCl,200.0
methylthio,CSCOC(=S)CB(O)O,CSCOC(=[SH+])CB(O)O,207.7